Relaxed molecules, calculated positions (nm). Atoms in the order of the SMILES, hydrogens last

OCC/C=C\CC(F)(F)F:

{"atoms": ["O", "C", "C", "C", "C", "C", "C", "F", "F", "F", "H", "H", "H", "H", "H", "H", "H", "H", "H"],
 "positions": [[0.0434, -0.0371, -0.2497], [-0.0969, -0.0313, -0.2308], [-0.1335, 0.0087, -0.0881], [-0.0839, -0.0927, 0.0101], [0.0257, -0.0837, 0.086], [0.1193, 0.0335, 0.0909], [0.1089, 0.1088, 0.221], [-0.0121, 0.1631, 0.2379], [0.1319, 0.0296, 0.3265], [0.1982, 0.2085, 0.2263], [0.078, -0.1013, -0.1871], [-0.1334, 0.0432, -0.301], [-0.1434, -0.1271, -0.2559], [-0.242, 0.0164, -0.0806], [-0.0925, 0.1075, -0.0676], [-0.1412, -0.1846, 0.0166], [0.05, -0.166, 0.1521], [0.2228, 0.0004, 0.0827], [0.1007, 0.1044, 0.0106]]}

Angles: O1–C2–C3 112°, C2–C3–C4 111°, C3–C4–C5 127°, C4–C5–C6 126°, C5–C6–C7 112°, C6–C7–F8 112°, C6–C7–F9 112°, C6–C7–F10 111°, F8–C7–F9 107°, F8–C7–F10 107°, F9–C7–F10 107°

C=C[C@@H]1C=C[C@H](Br)C=C1:

{"atoms": ["C", "C", "C", "C", "C", "C", "Br", "C", "C", "H", "H", "H", "H", "H", "H", "H", "H", "H"],
 "positions": [[-0.0644, 0.0457, 0.2931], [-0.0076, 0.049, 0.1726], [-0.0597, -0.0263, 0.0526], [0.0427, -0.1256, 0.006], [0.103, -0.1199, -0.1128], [0.0729, -0.0145, -0.2127], [0.2373, 0.0957, -0.2386], [-0.0384, 0.076, -0.1747], [-0.0985, 0.0698, -0.0558], [-0.1535, -0.0129, 0.3114], [-0.0234, 0.1013, 0.3762], [0.0816, 0.1083, 0.1556], [-0.1491, -0.0806, 0.0852], [0.0688, -0.2043, 0.0756], [0.1775, -0.1934, -0.1402], [0.0594, -0.0556, -0.3124], [-0.0696, 0.1488, -0.2483], [-0.179, 0.1385, -0.033]]}

Angles: C1–C2–C3 124°, C2–C3–C4 110°, C2–C3–C9 110°, C4–C3–C9 112°, C3–C4–C5 124°, C4–C5–C6 123°, C5–C6–Br7 108°, C5–C6–C8 114°, Br7–C6–C8 108°, C6–C8–C9 123°, C3–C9–C8 124°